## Electron affinities of radicals, calculated (isolated molecules, 298.15 K, machine-learned potential, ±0.02 eV)

radical: anion, electron affinity (eV)
COC=CCC[NH]: COC=CCC[NH-], 0.839
CC(C)[C](N)C(=O)OCF: CC(C)[C-](N)C(=O)OCF, 1.356
CC(C)C([NH])C(=O)OCF: CC(C)C([NH-])C(=O)OCF, 1.525
CC(=O)[C](O)Br: CC(=O)[C-](O)Br, 1.698
[CH2]C(=O)c1cnc(C(C)C)cn1: [CH2-]C(=O)c1cnc(C(C)C)cn1, 2.197
C#CC1CCCC1[S]: C#CC1CCCC1[S-], 2.315
[CH2]C(=O)C(O)Br: [CH2-]C(=O)C(O)Br, 2.755
NC[N]C(=O)NB(O)O: NC[N-]C(=O)NB(O)O, 3.233
[C]#CC1CCCC1S: [C-]#CC1CCCC1S, 3.258
NCNC(=O)[N]B(O)O: NCNC(=O)[N-]B(O)O, 3.428
NCNC(=O)NB([O])O: NCNC(=O)NB([O-])O, 4.054